Bond strengths, computed (gas phase, 298.15 K, some bonds left out, ±0.5 kcal/mol)

**C=CC(=C)C(=C)C**

bond: radicals formed; bond dissociation enthalpy (kcal/mol)
- C-H: [CH]=C(C=C)C(=C)C + hydrogen atom, [H]; 113.1
- C-H: [CH]=C(C)C(=C)C=C + hydrogen atom, [H]; 112.6
- C-H: [CH]=CC(=C)C(=C)C + hydrogen atom, [H]; 111.5
- C-C: vinyl radical, [CH]=C + C=[C]C(=C)C; 103.6
- C-H: C=[C]C(=C)C(=C)C + hydrogen atom, [H]; 100.6
- C-C: C=[C]C=C + C=[C]C; 99.7
- C-C: C=[C]C(=C)C=C + methyl radical, [CH3]; 91.0
- C-H: [CH2]C(=C)C(=C)C=C + hydrogen atom, [H]; 88.1

**CC#CNC(=S)NC#N**

- C-C: methyl radical, [CH3] + [C]#CNC(=S)NC#N; 114.9
- C-N: [C]#CC + N#CNC([NH])=S; 109.9
- C-N: CC#CNC([NH])=S + [C]#N; 103.0
- C-H: [CH2]C#CNC(=S)NC#N + hydrogen atom, [H]; 90.2
- N-H: CC#CNC(=S)[N]C#N + hydrogen atom, [H]; 89.8
- N-H: CC#C[N]C(=S)NC#N + hydrogen atom, [H]; 87.8
- C-N: CC#CN[C]=S + N#C[NH]; 80.8
- C-N: CC#C[NH] + N#CN[C]=S; 76.9

**COC=CB(O)O**

- B-O: COC=C[B]O + hydroxyl radical, [OH]; 146.8
- C-B: [CH]=COC + O[B]O; 120.3
- O-H: COC=CB([O])O + hydrogen atom, [H]; 115.6
- C-H: COC=[C]B(O)O + hydrogen atom, [H]; 108.9
- C-H: CO[C]=CB(O)O + hydrogen atom, [H]; 107.6
- C-O: methoxy radical, C[O] + [CH]=CB(O)O; 101.9
- C-H: [CH2]OC=CB(O)O + hydrogen atom, [H]; 97.7
- C-O: methyl radical, [CH3] + [O]C=CB(O)O; 61.4

**O=NOCC(O)CF**

- C-F: [CH2]C(O)CON=O + fluorine atom, [F]; 112.4
- O-H: [O]C(CF)CON=O + hydrogen atom, [H]; 108.6
- C-H: O=NOCC(O)[CH]F + hydrogen atom, [H]; 101.4
- C-O: O=NOC[CH]CF + hydroxyl radical, [OH]; 96.9
- C-H: O=NOC[C](O)CF + hydrogen atom, [H]; 93.8
- C-C: O=NOC[CH]O + [CH2]F; 88.1
- C-C: [CH2]ON=O + O[CH]CF; 83.9
- C-O: [O]N=O + [CH2]C(O)CF; 59.5
- N-O: [N]=O + [O]CC(O)CF; 41.0

**2-aminothiophene, Nc1cccs1**

- C-H: Nc1cc[c]s1 + hydrogen atom, [H]; 117.7
- C-H: Nc1[c]ccs1 + hydrogen atom, [H]; 116.0
- C-H: Nc1c[c]cs1 + hydrogen atom, [H]; 114.9
- C-N: amino radical, [NH2] + [c]1cccs1; 104.7
- N-H: [NH]c1cccs1 + hydrogen atom, [H]; 80.9

**C#CCC(=O)C[N+](=O)[O-]**

- C-H: [C]#CCC(=O)C[N+](=O)[O-] + hydrogen atom, [H]; 134.0
- C-C: [C]#C + [CH2]C(=O)C[N+](=O)[O-]; 117.1
- C-H: C#CCC(=O)[CH][N+](=O)[O-] + hydrogen atom, [H]; 95.9
- C-H: C#C[CH]C(=O)C[N+](=O)[O-] + hydrogen atom, [H]; 84.2
- C-C: C#CC[C]=O + [CH2][N+](=O)[O-]; 81.0
- C-C: C#C[CH2] + O=[C]C[N+](=O)[O-]; 73.1
- C-N: C#CCC([CH2])=O + O=[N+][O-]; 50.6

**O=CC1CSC(O)C1**

- O-H: [O]C1CC(C=O)CS1 + hydrogen atom, [H]; 101.7
- C-H: O=CC1[CH]C(O)SC1 + hydrogen atom, [H]; 100.1
- C-H: O=CC1CS[C](O)C1 + hydrogen atom, [H]; 94.8
- C-H: O=[C]C1CSC(O)C1 + hydrogen atom, [H]; 90.2
- C-O: O=CC1C[CH]SC1 + hydroxyl radical, [OH]; 89.8
- C-H: O=CC1[CH]SC(O)C1 + hydrogen atom, [H]; 89.5
- C-H: O=C[C]1CSC(O)C1 + hydrogen atom, [H]; 88.2
- C-C: formyl radical, [CH]=O + OC1C[CH]CS1; 81.9

**CC(=O)OCN(C)C**

- C-O: acetyl radical, C[C]=O + CN(C)C[O]; 99.3
- C-H: [CH2]C(=O)OCN(C)C + hydrogen atom, [H]; 98.2
- C-H: CC(=O)O[CH]N(C)C + hydrogen atom, [H]; 95.8
- C-H: [CH2]N(C)COC(C)=O + hydrogen atom, [H]; 93.8
- C-C: methyl radical, [CH3] + CN(C)CO[C]=O; 91.9
- C-O: CC([O])=O + [CH2]N(C)C; 84.6
- C-N: [CH2]OC(C)=O + C[N]C; 83.2
- C-N: C[N]COC(C)=O + methyl radical, [CH3]; 81.2